# Conformers of N#Cc1ocnc1Oc1ccccn1 (computed, gas phase, atoms numbered as in the SMILES, hydrogens last, ±0.4 kJ/mol)

conformer: shape | relative energy (kJ/mol)
- 1: N6-C7-O8-C9 70°; C7-O8-C9-C10 -165° | 0.00
- 2: N6-C7-O8-C9 -66°; C7-O8-C9-C10 163° | 0.02
- 3: N6-C7-O8-C9 -147°; C7-O8-C9-C10 -168° | 0.20
- 4: N6-C7-O8-C9 41°; C7-O8-C9-C10 32° | 11.13
- 5: N6-C7-O8-C9 2°; C7-O8-C9-C10 0° | 17.89